Computed effects of one substituent (isolated molecules, 298.15 K, ±2 kJ/mol):

**Bond dissociation enthalpy**

substituent      molecule                 product                          bond dissociation enthalpy (kJ/mol)
dimethylamino    CN(C)c1csc(Br)n1         CN(C)c1[c]sc(Br)n1 + [H]         460
amino            Nc1csc(Br)n1             Nc1[c]sc(Br)n1 + [H]             477
cyclopropyl      Brc1nc(C2CC2)cs1         Brc1nc(C2CC2)[c]s1 + [H]         487
phenyl           Brc1nc(-c2ccccc2)cs1     Brc1nc(-c2ccccc2)[c]s1 + [H]     493
tert-butyl       CC(C)(C)c1csc(Br)n1      CC(C)(C)c1[c]sc(Br)n1 + [H]      493
methyl           Cc1csc(Br)n1             Cc1[c]sc(Br)n1 + [H]             495
ethyl            CCc1csc(Br)n1            CCc1[c]sc(Br)n1 + [H]            495
isopropyl        CC(C)c1csc(Br)n1         CC(C)c1[c]sc(Br)n1 + [H]         495
aminomethyl      NCc1csc(Br)n1            NCc1[c]sc(Br)n1 + [H]            495
vinyl            C=Cc1csc(Br)n1           C=Cc1[c]sc(Br)n1 + [H]           495
acetoxy          CC(=O)Oc1csc(Br)n1       CC(=O)Oc1[c]sc(Br)n1 + [H]       496
H                Brc1nccs1                Brc1nc[c]s1 + [H]                496
hydroxymethyl    OCc1csc(Br)n1            OCc1[c]sc(Br)n1 + [H]            497
benzyl           Brc1nc(Cc2ccccc2)cs1     Brc1nc(Cc2ccccc2)[c]s1 + [H]     498
ethynyl          C#Cc1csc(Br)n1           C#Cc1[c]sc(Br)n1 + [H]           498
mercapto         Sc1csc(Br)n1             Sc1[c]sc(Br)n1 + [H]             499
methylthio       CSc1csc(Br)n1            CSc1[c]sc(Br)n1 + [H]            499
acetamido        CC(=O)Nc1csc(Br)n1       CC(=O)Nc1[c]sc(Br)n1 + [H]       500
methoxy          COc1csc(Br)n1            COc1[c]sc(Br)n1 + [H]            500
bromo            Brc1csc(Br)n1            Brc1[c]sc(Br)n1 + [H]            501
cyano            N#Cc1csc(Br)n1           N#Cc1[c]sc(Br)n1 + [H]           501
methoxycarbonyl  COC(=O)c1csc(Br)n1       COC(=O)c1[c]sc(Br)n1 + [H]       502
trifluoromethyl  FC(F)(F)c1csc(Br)n1      FC(F)(F)c1[c]sc(Br)n1 + [H]      502
chloro           Clc1csc(Br)n1            Clc1[c]sc(Br)n1 + [H]            502
formyl           O=Cc1csc(Br)n1           O=Cc1[c]sc(Br)n1 + [H]           502
acetyl           CC(=O)c1csc(Br)n1        CC(=O)c1[c]sc(Br)n1 + [H]        502
hydroxy          Oc1csc(Br)n1             Oc1[c]sc(Br)n1 + [H]             504
carbamoyl        NC(=O)c1csc(Br)n1        NC(=O)c1[c]sc(Br)n1 + [H]        504
methylsulfonyl   CS(=O)(=O)c1csc(Br)n1    CS(=O)(=O)c1[c]sc(Br)n1 + [H]    504
fluoro           Fc1csc(Br)n1             Fc1[c]sc(Br)n1 + [H]             505
carboxy          O=C(O)c1csc(Br)n1        O=C(O)c1[c]sc(Br)n1 + [H]        505
nitro            O=[N+]([O-])c1csc(Br)n1  O=[N+]([O-])c1[c]sc(Br)n1 + [H]  505

**Oxime formation with NO**

substituent      molecule                         product                               reaction enthalpy (kJ/mol)
carbamoyl        C#Cc1cccc(C(=O)CC(N)=O)c1        C#Cc1cccc(C(CC(N)=O)=NO)c1 + O        -50
nitro            C#Cc1cccc(C(=O)C[N+](=O)[O-])c1  C#Cc1cccc(C(C[N+](=O)[O-])=NO)c1 + O  -49
methylsulfonyl   C#Cc1cccc(C(=O)CS(C)(=O)=O)c1    C#Cc1cccc(C(CS(C)(=O)=O)=NO)c1 + O    -48
bromo            C#Cc1cccc(C(=O)CBr)c1            C#Cc1cccc(C(CBr)=NO)c1 + O            -47
mercapto         C#Cc1cccc(C(=O)CS)c1             C#Cc1cccc(C(CS)=NO)c1 + O             -47
chloro           C#Cc1cccc(C(=O)CCl)c1            C#Cc1cccc(C(CCl)=NO)c1 + O            -46
benzyl           C#Cc1cccc(C(=O)CCc2ccccc2)c1     C#Cc1cccc(C(CCc2ccccc2)=NO)c1 + O     -46
cyano            C#Cc1cccc(C(=O)CC#N)c1           C#Cc1cccc(C(CC#N)=NO)c1 + O           -46
methoxycarbonyl  C#Cc1cccc(C(=O)CC(=O)OC)c1       C#Cc1cccc(C(CC(=O)OC)=NO)c1 + O       -46
carboxy          C#Cc1cccc(C(=O)CC(=O)O)c1        C#Cc1cccc(C(CC(=O)O)=NO)c1 + O        -45
fluoro           C#Cc1cccc(C(=O)CF)c1             C#Cc1cccc(C(CF)=NO)c1 + O             -45
vinyl            C#Cc1cccc(C(=O)CC=C)c1           C#Cc1cccc(C(CC=C)=NO)c1 + O           -45
tert-butyl       C#Cc1cccc(C(=O)CC(C)(C)C)c1      C#Cc1cccc(C(CC(C)(C)C)=NO)c1 + O      -45
methoxy          C#Cc1cccc(C(=O)COC)c1            C#Cc1cccc(C(COC)=NO)c1 + O            -44
dimethylamino    C#Cc1cccc(C(=O)CN(C)C)c1         C#Cc1cccc(C(CN(C)C)=NO)c1 + O         -44
ethynyl          C#CCC(=O)c1cccc(C#C)c1           C#CCC(=NO)c1cccc(C#C)c1 + O           -43
methylthio       C#Cc1cccc(C(=O)CSC)c1            C#Cc1cccc(C(CSC)=NO)c1 + O            -42
H                C#Cc1cccc(C(C)=O)c1              C#Cc1cccc(C(C)=NO)c1 + O              -42
cyclopropyl      C#Cc1cccc(C(=O)CC2CC2)c1         C#Cc1cccc(C(CC2CC2)=NO)c1 + O         -42
ethyl            C#Cc1cccc(C(=O)CCC)c1            C#Cc1cccc(C(CCC)=NO)c1 + O            -41
trifluoromethyl  C#Cc1cccc(C(=O)CC(F)(F)F)c1      C#Cc1cccc(C(CC(F)(F)F)=NO)c1 + O      -41
acetoxy          C#Cc1cccc(C(=O)COC(C)=O)c1       C#Cc1cccc(C(COC(C)=O)=NO)c1 + O       -40
methyl           C#Cc1cccc(C(=O)CC)c1             C#Cc1cccc(C(CC)=NO)c1 + O             -40
phenyl           C#Cc1cccc(C(=O)Cc2ccccc2)c1      C#Cc1cccc(C(Cc2ccccc2)=NO)c1 + O      -37
amino            C#Cc1cccc(C(=O)CN)c1             C#Cc1cccc(C(CN)=NO)c1 + O             -37
isopropyl        C#Cc1cccc(C(=O)CC(C)C)c1         C#Cc1cccc(C(CC(C)C)=NO)c1 + O         -36
aminomethyl      C#Cc1cccc(C(=O)CCN)c1            C#Cc1cccc(C(CCN)=NO)c1 + O            -36
hydroxy          C#Cc1cccc(C(=O)CO)c1             C#Cc1cccc(C(CO)=NO)c1 + O             -31
acetamido        C#Cc1cccc(C(=O)CNC(C)=O)c1       C#Cc1cccc(C(CNC(C)=O)=NO)c1 + O       -30
hydroxymethyl    C#Cc1cccc(C(=O)CCO)c1            C#Cc1cccc(C(CCO)=NO)c1 + O            -30

**Proton affinity**

substituent      molecule                       product                            proton affinity (kJ/mol)
nitro            Cc1ccc2ccc([N+](=O)[O-])cc2n1  Cc1ccc2ccc([N+](=O)[O-])cc2[nH+]1  926
cyano            Cc1ccc2ccc(C#N)cc2n1           Cc1ccc2ccc(C#N)cc2[nH+]1           928
trifluoromethyl  Cc1ccc2ccc(C(F)(F)F)cc2n1      Cc1ccc2ccc(C(F)(F)F)cc2[nH+]1      940
methylsulfonyl   Cc1ccc2ccc(S(C)(=O)=O)cc2n1    Cc1ccc2ccc(S(C)(=O)=O)cc2[nH+]1    940
formyl           Cc1ccc2ccc(C=O)cc2n1           Cc1ccc2ccc(C=O)cc2[nH+]1           945
carboxy          Cc1ccc2ccc(C(=O)O)cc2n1        Cc1ccc2ccc(C(=O)O)cc2[nH+]1        953
chloro           Cc1ccc2ccc(Cl)cc2n1            Cc1ccc2ccc(Cl)cc2[nH+]1            954
fluoro           Cc1ccc2ccc(F)cc2n1             Cc1ccc2ccc(F)cc2[nH+]1             954
bromo            Cc1ccc2ccc(Br)cc2n1            Cc1ccc2ccc(Br)cc2[nH+]1            955
acetyl           CC(=O)c1ccc2ccc(C)nc2c1        CC(=O)c1ccc2ccc(C)[nH+]c2c1        955
carbamoyl        Cc1ccc2ccc(C(N)=O)cc2n1        Cc1ccc2ccc(C(N)=O)cc2[nH+]1        958
methoxycarbonyl  COC(=O)c1ccc2ccc(C)nc2c1       COC(=O)c1ccc2ccc(C)[nH+]c2c1       961
ethynyl          C#Cc1ccc2ccc(C)nc2c1           C#Cc1ccc2ccc(C)[nH+]c2c1           963
H                Cc1ccc2ccccc2n1                Cc1ccc2ccccc2[nH+]1                967
mercapto         Cc1ccc2ccc(S)cc2n1             Cc1ccc2ccc(S)cc2[nH+]1             969
vinyl            C=Cc1ccc2ccc(C)nc2c1           C=Cc1ccc2ccc(C)[nH+]c2c1           974
hydroxy          Cc1ccc2ccc(O)cc2n1             Cc1ccc2ccc(O)cc2[nH+]1             974
acetoxy          CC(=O)Oc1ccc2ccc(C)nc2c1       CC(=O)Oc1ccc2ccc(C)[nH+]c2c1       974
methyl           Cc1ccc2ccc(C)nc2c1             Cc1ccc2ccc(C)[nH+]c2c1             978
methylthio       CSc1ccc2ccc(C)nc2c1            CSc1ccc2ccc(C)[nH+]c2c1            978
phenyl           Cc1ccc2ccc(-c3ccccc3)cc2n1     Cc1ccc2ccc(-c3ccccc3)cc2[nH+]1     979
ethyl            CCc1ccc2ccc(C)nc2c1            CCc1ccc2ccc(C)[nH+]c2c1            979
isopropyl        Cc1ccc2ccc(C(C)C)cc2n1         Cc1ccc2ccc(C(C)C)cc2[nH+]1         981
hydroxymethyl    Cc1ccc2ccc(CO)cc2n1            Cc1ccc2ccc(CO)cc2[nH+]1            981
methoxy          COc1ccc2ccc(C)nc2c1            COc1ccc2ccc(C)[nH+]c2c1            981
tert-butyl       Cc1ccc2ccc(C(C)(C)C)cc2n1      Cc1ccc2ccc(C(C)(C)C)cc2[nH+]1      982
cyclopropyl      Cc1ccc2ccc(C3CC3)cc2n1         Cc1ccc2ccc(C3CC3)cc2[nH+]1         984
benzyl           Cc1ccc2ccc(Cc3ccccc3)cc2n1     Cc1ccc2ccc(Cc3ccccc3)cc2[nH+]1     985
aminomethyl      Cc1ccc2ccc(CN)cc2n1            Cc1ccc2ccc(CN)cc2[nH+]1            986
acetamido        CC(=O)Nc1ccc2ccc(C)nc2c1       CC(=O)Nc1ccc2ccc(C)[nH+]c2c1       991
dimethylamino    Cc1ccc2ccc(N(C)C)cc2n1         Cc1ccc2ccc(N(C)C)cc2[nH+]1         1012